## Effects of one substituent, calculated (gas phase, 298.15 K, from a machine-learned potential, ±0.5 kcal/mol)

### Bond dissociation enthalpy

substituent	molecule	product	bond dissociation enthalpy (kcal/mol)
hydroxy	OC=C=Cc1ccc(Cl)cc1	OC=C=[C]c1ccc(Cl)cc1 + [H]	84.0
2-furyl	Clc1ccc(C=C=Cc2ccco2)cc1	Clc1ccc([C]=C=Cc2ccco2)cc1 + [H]	79.0
dihydroxyboryl	OB(O)C=C=Cc1ccc(Cl)cc1	OB(O)C=C=[C]c1ccc(Cl)cc1 + [H]	85.8
acetoxy	CC(=O)OC=C=Cc1ccc(Cl)cc1	CC(=O)OC=C=[C]c1ccc(Cl)cc1 + [H]	84.4
H	C=C=Cc1ccc(Cl)cc1	C=C=[C]c1ccc(Cl)cc1 + [H]	86.6
phenyl	Clc1ccc(C=C=Cc2ccccc2)cc1	Clc1ccc([C]=C=Cc2ccccc2)cc1 + [H]	81.1

substituent	molecule	product	bond dissociation enthalpy (kcal/mol)
hydroxy	O=C(O)N1CCN(O)CC1	O=C(O)N1C[CH]N(O)CC1 + [H]	96.5
dimethylamino	CN(C)N1CCN(C(=O)O)CC1	CN(C)N1[CH]CN(C(=O)O)CC1 + [H]	95.8
acetyl	CC(=O)N1CCN(C(=O)O)CC1	CC(=O)N1[CH]CN(C(=O)O)CC1 + [H]	95.0
methylthio	CSN1CCN(C(=O)O)CC1	CSN1[CH]CN(C(=O)O)CC1 + [H]	93.9
hydroxymethyl	O=C(O)N1CCN(CO)CC1	O=C(O)N1C[CH]N(CO)CC1 + [H]	92.8
fluoro	O=C(O)N1CCN(F)CC1	O=C(O)N1C[CH]N(F)CC1 + [H]	97.4
acetoxy	CC(=O)ON1CCN(C(=O)O)CC1	CC(=O)ON1[CH]CN(C(=O)O)CC1 + [H]	96.7
amino	NN1CCN(C(=O)O)CC1	NN1[CH]CN(C(=O)O)CC1 + [H]	94.1

### Oxidation of the sulfur atom with hydrogen peroxide with OO

substituent	molecule	product	reaction enthalpy (kcal/mol)
fluoro	C#CCSCF	C#CCS(=O)CF + O	-47.1
trifluoromethyl	C#CCSCC(F)(F)F	C#CCS(=O)CC(F)(F)F + O	-48.1
formyl	C#CCSCC=O	C#CCS(=O)CC=O + O	-49.2
dimethylamino	C#CCSCN(C)C	C#CCS(=O)CN(C)C + O	-50.7
mercapto	C#CCSCS	C#CCS(=O)CS + O	-53.3
tert-butyl	C#CCSCC(C)(C)C	C#CCS(=O)CC(C)(C)C + O	-52.1
methyl	C#CCSCC	C#CCS(=O)CC + O	-52.7
chloro	C#CCSCCl	C#CCS(=O)CCl + O	-49.4